Bonds broken and formed (calculated, isolated molecules, 298.15 K, bond dissociation enthalpies in kcal/mol, ±0.5 kcal/mol):

OB(O)C1C=CC1 + hydrogen chloride, Cl → OB(O)C1(Cl)C=CC1 + hydrogen, [H][H]; broken C-H in OB(O)C1C=CC1 85.1, Cl-H in hydrogen chloride, Cl 103.0; formed C-Cl in OB(O)C1(Cl)C=CC1 72.2, H-H in hydrogen, [H][H] 104.1; ΔH 188.1 - 176.3 = 11.8 kcal/mol

OCCC1C=C(Oc2ccccc2)C1 + hydrogen chloride, Cl → OC(Cl)CC1C=C(Oc2ccccc2)C1 + hydrogen, [H][H]; broken C-H in OCCC1C=C(Oc2ccccc2)C1 94.7, Cl-H in hydrogen chloride, Cl 103.0; formed C-Cl in OC(Cl)CC1C=C(Oc2ccccc2)C1 84.7, H-H in hydrogen, [H][H] 104.1; ΔH 197.7 - 188.8 = 8.9 kcal/mol

OCCC1C=CC1 + hydrogen, [H][H] → methanol, CO + CC1C=CC1; broken C-C in OCCC1C=CC1 85.7, H-H in hydrogen, [H][H] 104.1; formed C-H in methanol, CO 96.0, C-H in CC1C=CC1 100.8; ΔH 189.8 - 196.8 = -7.0 kcal/mol

SC1=CC(C2CO2)C1 + hydrogen, [H][H] → C1=CC(C2CO2)C1 + hydrogen sulfide, S; broken C-S in SC1=CC(C2CO2)C1 90.3, H-H in hydrogen, [H][H] 104.1; formed C-H in C1=CC(C2CO2)C1 111.6, S-H in hydrogen sulfide, S 90.9; ΔH 194.4 - 202.5 = -8.1 kcal/mol